# Calculated reaction thermochemistry (isolated molecules, 298.15 K, ±0.6 kcal/mol)

reaction: heat of reaction (kcal/mol)
C=C(c1ccccc1)C1CO1 + ClCl ⇌ C=C(c1ccccc1)C1OC1Cl + Cl: -32.2
C=C(c1ccccc1)C1CO1 + Cl ⇌ CC(Cl)(c1ccccc1)C1CO1: -14.1
C=C(c1ccccc1)C1CO1 + C ⇌ C=CC1CO1 + Cc1ccccc1: 5.6
C=C(c1ccccc1)C1CO1 + O ⇌ CC(O)(c1ccccc1)C1CO1: -13.2
C=C(c1ccccc1)C1CO1 + C=CC=C ⇌ C1=CCC(c2ccccc2)(C2CO2)CC1: -37.1
C=C(c1ccccc1)C1CO1 + Br ⇌ CC(Br)(c1ccccc1)C1CO1: -15.6
C=C(c1ccccc1)C1CO1 + O[N+](=O)[O-] ⇌ C=C(c1cccc([N+](=O)[O-])c1)C1CO1 + O: -31.5
C=C(c1ccccc1)C1CO1 + ClCl ⇌ C=C(c1ccc(Cl)cc1)C1CO1 + Cl: -29.3
COCC(=O)CCl + ClCl ⇌ O=C(CCl)COCCl + Cl: -31.5
COCC(=O)CCl + CN ⇌ CN=C(CCl)COC + O: -2.1
COCC(=O)CCl + NO ⇌ COCC(CCl)=NO + O: -12.7
COCC(=O)CCl + ClCl ⇌ COCC(=O)C(Cl)Cl + Cl: -24.3
COCC(=O)CCl + O ⇌ COCC(O)(O)CCl: -9.7
COCC(=O)CCl + [H][H] ⇌ COCC(O)CCl: -20.8
COCC(=O)CCl + CO ⇌ COCC(O)(CCl)OC: -13.3
COCC(=O)CCl + C#N ⇌ COCC(O)(C#N)CCl: -14.1
NC(C(=O)NCC1CC1)[N+](=O)[O-] + O ⇌ NC(C(=O)O)[N+](=O)[O-] + NCC1CC1: 11.4
NC(C(=O)NCC1CC1)[N+](=O)[O-] + ClCl ⇌ NC(Cl)(C(=O)NCC1CC1)[N+](=O)[O-] + Cl: -25.7
NC(C(=O)NCC1CC1)[N+](=O)[O-] + 3 [H][H] ⇌ NC(N)C(=O)NCC1CC1 + 2 O: -106.9
NC(C(=O)NCC1CC1)[N+](=O)[O-] + C ⇌ CC(=O)NCC1CC1 + NC[N+](=O)[O-]: 5.1
NC(C(=O)NCC1CC1)[N+](=O)[O-] + ClCl ⇌ NC(C(=O)NCC1CC1Cl)[N+](=O)[O-] + Cl: -26.8
NC(C(=O)NCC1CC1)[N+](=O)[O-] + [H][H] ⇌ CC(C)CNC(=O)C(N)[N+](=O)[O-]: -38.6
NC(C(=O)NCC1CC1)[N+](=O)[O-] + [H][H] ⇌ CCCCNC(=O)C(N)[N+](=O)[O-]: -36.6
NC(C(=O)NCC1CC1)[N+](=O)[O-] + C ⇌ CC1CC1 + CNC(=O)C(N)[N+](=O)[O-]: 6.6
NNC1(S)CSC1F + ClCl ⇌ NNC1(S)CSC1(F)Cl + Cl: -27.9
NNC1(S)CSC1F + OO ⇌ NNC1(S)CS(=O)C1F + O: -50.9
NNC1(S)CSC1F + ClCl ⇌ NNC1(S)C(F)SC1Cl + Cl: -27.4
ClC1COC(Cl)C1 + O ⇌ OC1CC(Cl)CO1 + Cl: -0.4
ClC1COC(Cl)C1 + ClCl ⇌ ClC1COC(Cl)C1Cl + Cl: -26.6
ClC1COC(Cl)C1 ⇌ ClC1CC=CO1 + Cl: 12.1
ClC1COC(Cl)C1 + O ⇌ OC1COC(Cl)C1 + Cl: 2.6
ClC1COC(Cl)C1 + ClCl ⇌ ClC1CC(Cl)C(Cl)O1 + Cl: -31.1
ClC1COC(Cl)C1 ⇌ ClC1C=COC1 + Cl: 13.7
NCCCCC=O + O ⇌ NCCCCC(O)O: -6.5
NCCCCC=O + C ⇌ CCCCC=O + CN: 4.8
NCCCCC=O + CO ⇌ COC(O)CCCCN: -11.0
NCCCCC=O + NO ⇌ NCCCCC=NO + O: -12.4
NCCCCC=O + OO ⇌ NCCCCC(=O)O + O: -88.7
NCCCCC=O + ClCl ⇌ NCCCC(Cl)C=O + Cl: -28.9
NCCCCC=O + [H][H] ⇌ NCCCCCO: -17.3
NCCCCC=O + CN ⇌ CN=CCCCCN + O: -4.5
NCC=CC1CC1 + ClCl ⇌ NCC=CC1CC1Cl + Cl: -28.7
NCC=CC1CC1 + Br ⇌ NCC(Br)CC1CC1: -19.0
NCC=CC1CC1 + Cl ⇌ NCC(Cl)CC1CC1: -17.2
NCC=CC1CC1 + [H][H] ⇌ NCCCC1CC1: -28.2
NCC=CC1CC1 + [H][H] ⇌ CC(C)C=CCN: -37.8
NCC=CC1CC1 + Cl ⇌ NCCC(Cl)C1CC1: -16.0
NCC=CC1CC1 + C=CC=C ⇌ NCC1CC=CCC1C1CC1: -39.4
NCC=CC1CC1 + C ⇌ C=CCN + CC1CC1: 4.8